Computed electron affinities of radicals (isolated molecules, 298.15 K, ±0.4 kcal/mol)

radical: anion, electron affinity (kcal/mol)
N#C[CH]BCCO: N#C[CH-]BCCO, 72.8
N#C[CH]BCN: N#C[CH-]BCN, 67.7